**Conformers, computed (gas phase, atoms numbered as in the SMILES, hydrogens last, from a machine-learned potential, ±0.1 kcal/mol)**

CO/C=C/[C@@H]1C[C@H]1NC(C)=O

{"conformer": "1", "shape": "C1-O2-C3-C4 0°; C3-C4-C5-C6 -30°; C6-C7-N8-C9 143°; C7-N8-C9-C10 175°", "energy_above_the_lowest_kcal_per_mol": 0.00}
{"conformer": "2", "shape": "C1-O2-C3-C4 0°; C3-C4-C5-C6 118°; C6-C7-N8-C9 152°; C7-N8-C9-C10 177°", "energy_above_the_lowest_kcal_per_mol": 0.18}
{"conformer": "3", "shape": "C1-O2-C3-C4 -1°; C3-C4-C5-C6 117°; C6-C7-N8-C9 154°; C7-N8-C9-C10 174°", "energy_above_the_lowest_kcal_per_mol": 0.19}
{"conformer": "4", "shape": "C1-O2-C3-C4 0°; C3-C4-C5-C6 -29°; C6-C7-N8-C9 149°; C7-N8-C9-C10 -11°", "energy_above_the_lowest_kcal_per_mol": 0.97}
{"conformer": "5", "shape": "C1-O2-C3-C4 -178°; C3-C4-C5-C6 116°; C6-C7-N8-C9 158°; C7-N8-C9-C10 174°", "energy_above_the_lowest_kcal_per_mol": 1.85}

CO/C=C\[C@@H]1C[C@@H]1NC(C)=O

{"conformer": "1", "shape": "C1-O2-C3-C4 -160°; C3-C4-C5-C6 17°; C6-C7-N8-C9 -166°; C7-N8-C9-C10 173°", "energy_above_the_lowest_kcal_per_mol": 0.00}
{"conformer": "2", "shape": "C1-O2-C3-C4 178°; C3-C4-C5-C6 -152°; C6-C7-N8-C9 -151°; C7-N8-C9-C10 5°", "energy_above_the_lowest_kcal_per_mol": 0.18}
{"conformer": "3", "shape": "C1-O2-C3-C4 167°; C3-C4-C5-C6 125°; C6-C7-N8-C9 73°; C7-N8-C9-C10 176°", "energy_above_the_lowest_kcal_per_mol": 0.22}
{"conformer": "4", "shape": "C1-O2-C3-C4 176°; C3-C4-C5-C6 -162°; C6-C7-N8-C9 82°; C7-N8-C9-C10 175°", "energy_above_the_lowest_kcal_per_mol": 0.29}
{"conformer": "5", "shape": "C1-O2-C3-C4 -177°; C3-C4-C5-C6 130°; C6-C7-N8-C9 77°; C7-N8-C9-C10 -8°", "energy_above_the_lowest_kcal_per_mol": 1.06}

C[C@@H](C#N)CS(C)(=O)=O

{"conformer": "1", "shape": "C1-C2-C5-S6 164°; C2-C5-S6-C7 79°", "energy_above_the_lowest_kcal_per_mol": 0.00}
{"conformer": "2", "shape": "C1-C2-C5-S6 71°; C2-C5-S6-C7 166°", "energy_above_the_lowest_kcal_per_mol": 0.84}
{"conformer": "3", "shape": "C1-C2-C5-S6 -68°; C2-C5-S6-C7 -81°", "energy_above_the_lowest_kcal_per_mol": 1.59}
{"conformer": "4", "shape": "C1-C2-C5-S6 85°; C2-C5-S6-C7 77°", "energy_above_the_lowest_kcal_per_mol": 1.76}
{"conformer": "5", "shape": "C1-C2-C5-S6 66°; C2-C5-S6-C7 -93°", "energy_above_the_lowest_kcal_per_mol": 2.05}

CC(=O)[C@@H]1CC[C@@H](C=O)C1=O

{"conformer": "1", "shape": "C1-C2-C4-C5 -167°; C6-C7-C8-O9 -1°", "energy_above_the_lowest_kcal_per_mol": 0.00}
{"conformer": "2", "shape": "C1-C2-C4-C5 -164°; C6-C7-C8-O9 -7°", "energy_above_the_lowest_kcal_per_mol": 0.76}

C#Cc1cccc(N)c1/C(=N\O)B(O)O

{"conformer": "1", "shape": "C6-C7-N8-H20 143°; C7-C9-C10-N11 65°; C10-N11-O12-H22 175°; C9-C10-B13-O14 -172°; C10-B13-O14-H23 -1°; hydrogen bond N8-H···O12 2.17 Å; hydrogen bond O14-H···N11 2.29 Å", "energy_above_the_lowest_kcal_per_mol": 0.00}
{"conformer": "2", "shape": "C6-C7-N8-H20 -156°; C7-C9-C10-N11 -70°; C10-N11-O12-H22 -9°; C9-C10-B13-O14 -6°; C10-B13-O14-H23 180°; hydrogen bond O15-H···N11 2.29 Å", "energy_above_the_lowest_kcal_per_mol": 1.38}
{"conformer": "3", "shape": "C6-C7-N8-H20 156°; C7-C9-C10-N11 69°; C10-N11-O12-H22 9°; C9-C10-B13-O14 4°; C10-B13-O14-H23 -3°; hydrogen bond O15-H···N11 2.28 Å", "energy_above_the_lowest_kcal_per_mol": 2.46}
{"conformer": "4", "shape": "C6-C7-N8-H20 -169°; C7-C9-C10-N11 70°; C10-N11-O12-H22 179°; C9-C10-B13-O14 -175°; C10-B13-O14-H23 -179°", "energy_above_the_lowest_kcal_per_mol": 3.44}
{"conformer": "5", "shape": "C6-C7-N8-H20 143°; C7-C9-C10-N11 62°; C10-N11-O12-H22 176°; C9-C10-B13-O14 -158°; C10-B13-O14-H23 -177°; hydrogen bond N8-H···O12 2.10 Å", "energy_above_the_lowest_kcal_per_mol": 5.93}

CC(C)[C@@H]1N[C@@H](CN[C@@H]2CCNC2)C[C@@H]2CCC[C@@]21B(O)O

{"conformer": "1", "shape": "C1-C2-C4-N5 178°; N5-C6-C7-N8 -172°; C6-C7-N8-C9 180°; C7-N8-C9-C10 -81°; C18-C19-B20-O21 7°; C2 on C4 equatorial; C7 on C6 axial; C16 on C15 equatorial; C18 on C19 axial; B20 on C19 equatorial", "energy_above_the_lowest_kcal_per_mol": 0.00}
{"conformer": "2", "shape": "C1-C2-C4-N5 57°; N5-C6-C7-N8 -174°; C6-C7-N8-C9 -177°; C7-N8-C9-C10 -168°; C18-C19-B20-O21 -1°; C2 on C4 equatorial; C7 on C6 axial; C16 on C15 equatorial; C18 on C19 axial; B20 on C19 equatorial", "energy_above_the_lowest_kcal_per_mol": 2.21}
{"conformer": "3", "shape": "C1-C2-C4-N5 175°; N5-C6-C7-N8 -178°; C6-C7-N8-C9 -176°; C7-N8-C9-C10 -67°; C18-C19-B20-O21 -171°", "energy_above_the_lowest_kcal_per_mol": 2.88}
{"conformer": "4", "shape": "C1-C2-C4-N5 57°; N5-C6-C7-N8 -50°; C6-C7-N8-C9 -55°; C7-N8-C9-C10 -65°; C18-C19-B20-O21 175°; C2 on C4 equatorial; C7 on C6 axial; C16 on C15 equatorial; C18 on C19 axial; B20 on C19 equatorial", "energy_above_the_lowest_kcal_per_mol": 4.30}
{"conformer": "5", "shape": "C1-C2-C4-N5 69°; N5-C6-C7-N8 -144°; C6-C7-N8-C9 -73°; C7-N8-C9-C10 -148°; C18-C19-B20-O21 -180°", "energy_above_the_lowest_kcal_per_mol": 10.05}